**Deprotonation enthalpies (calculated, gas phase, 298.15 K, ±2 kJ/mol)**

CC(C)(C)CC(O)COS(C)(=O)=O:

ion formed,atom,deprotonation enthalpy (kJ/mol)
CC(C)(C)CC([O-])COS(C)(=O)=O,O,1471
[CH2-]S(=O)(=O)OCC(O)CC(C)(C)C,C,1492

CC(=O)NCNC(=O)C(F)CN:

ion formed,atom,deprotonation enthalpy (kJ/mol)
CC(=O)NC[N-]C(=O)C(F)CN,N,1453
CC(=O)[N-]CNC(=O)C(F)CN,N,1464
CC(=O)NCNC(=O)[C-](F)CN,C,1525
[CH2-]C(=O)NCNC(=O)C(F)CN,C,1531